Reaction energies (calculated, isolated molecules, 298.15 K, from a machine-learned potential, ±0.6 kcal/mol)

reaction	type	ΔH (kcal/mol)
NCCC#CC[N+](=O)[O-] + C → CC#CCCN + C[N+](=O)[O-]	exchange of groups with methane	0.3
NCCC#CC[N+](=O)[O-] + ClCl → NC(Cl)CC#CC[N+](=O)[O-] + Cl	chlorination of a saturated carbon	-35.2